Calculated reaction energies (gas phase, 298.15 K, ±3 kJ/mol)

reaction	ΔH (kJ/mol)	ΔG (kJ/mol)
CN(CCl)c1onc(Br)c1S + Cl (hydrogen chloride) -> CN(C)c1onc(Br)c1S + ClCl (chlorine)	132.7	127.9
CN(C)c1onc(Cl)c1S + Br (hydrogen bromide) -> CN(C)c1onc(Br)c1S + Cl (hydrogen chloride)	-4.6	-4.5
Cc1nc(S)sc1N(C)C + NC=O (formamide) -> CN(C)c1sc(S)nc1C(N)=O + C (methane)	-38.1	-27.0
CN(CCl)c1sc(S)nc1C(N)=O + Cl (hydrogen chloride) -> CN(C)c1sc(S)nc1C(N)=O + ClCl (chlorine)	139.7	135.5
CN(C)c1sc(S)nc1C(=O)O + N (ammonia) -> CN(C)c1sc(S)nc1C(N)=O + O (water)	-13.1	-14.7